Computed positions (Å) and forces (eV/Å, ±0.009), distorted molecules. Atoms in the order of the SMILES, hydrogens last

C=CC[C@H](CC=O)CCCl:

Energy above the relaxed shape: 4.451 eV

atom x y z Fx Fy Fz
C1 -2.449 2.136 0.916 10.183 -3.376 -1.109
C2 -1.290 2.043 0.087 -2.930 -0.372 3.666
C3 0.048 1.406 0.465 -9.396 -7.551 0.147
C4 0.314 0.152 -0.557 4.130 4.593 2.084
C5 -0.614 -0.889 -0.529 -8.426 0.963 3.879
C6 -0.995 -1.540 0.875 9.042 -6.473 -6.618
O7 -0.351 -2.630 1.117 -2.649 3.074 -0.202
C8 1.767 -0.355 -0.041 -3.660 -0.736 -0.312
C9 2.176 -1.612 -0.773 1.566 0.395 -1.878
Cl10 2.189 -1.086 -2.618 0.362 -0.667 1.068
H11 -3.264 2.567 0.761 -6.787 3.597 -2.472
H12 -2.390 1.802 1.895 0.521 -0.682 1.862
H13 -1.470 2.259 -0.905 0.027 0.903 -2.166
H14 0.749 2.014 0.473 6.616 5.451 0.023
H15 -0.203 0.982 1.495 1.060 0.531 -1.022
H16 0.305 0.648 -1.556 0.606 -0.688 0.569
H17 -0.471 -1.636 -1.186 0.563 -2.540 -2.176
H18 -1.742 -0.402 -0.729 2.578 -1.063 -0.285
H19 -1.484 -1.138 1.573 -4.465 3.411 5.292
H20 1.587 -0.715 1.021 0.567 1.013 -0.899
H21 2.395 0.527 -0.194 0.562 -0.775 0.364
H22 1.606 -2.594 -0.843 0.516 1.744 0.866
H23 3.240 -1.719 -0.475 -0.586 -0.754 -0.683

C=CC[C@H]1C[C@@H]1/C=C/c1cccs1:

Energy above the relaxed shape: 0.376 eV

atom x y z Fx Fy Fz
C1 4.898 0.211 1.609 0.004 0.010 0.005
C2 4.193 0.359 0.488 0.014 -0.002 0.007
C3 3.008 -0.480 0.120 0.003 0.007 -0.012
C4 1.759 0.353 -0.036 0.009 -0.028 -0.010
C5 1.474 1.021 -1.344 -0.023 0.035 -0.003
C6 0.630 -0.155 -0.899 -0.017 -0.019 0.010
C7 -0.758 0.073 -0.477 -0.036 0.176 0.073
C8 -1.752 -0.806 -0.664 -1.315 5.469 2.860
C9 -3.132 -0.606 -0.246 0.027 0.087 0.036
C10 -3.742 0.486 0.323 -0.050 0.008 0.020
C11 -5.117 0.273 0.601 0.019 -0.021 -0.012
C12 -5.540 -0.976 0.239 0.019 0.025 -0.005
S13 -4.265 -1.890 -0.441 -0.020 -0.004 0.012
H14 5.738 0.852 1.836 -0.005 -0.003 -0.008
H15 4.650 -0.558 2.328 -0.001 -0.005 -0.003
H16 4.462 1.144 -0.211 -0.005 0.001 -0.002
H17 3.201 -0.989 -0.830 -0.005 -0.008 0.007
H18 2.856 -1.253 0.876 -0.003 0.003 0.001
H19 1.459 0.894 0.852 -0.011 0.008 0.007
H20 2.166 0.852 -2.157 0.004 0.000 0.001
H21 1.005 1.995 -1.337 0.008 -0.027 -0.002
H22 0.812 -1.094 -1.408 0.016 0.003 -0.002
H23 -0.960 1.018 0.018 0.027 -0.011 -0.004
H24 -1.556 -1.634 -1.095 1.349 -5.698 -2.973
H25 -3.226 1.410 0.532 0.006 -0.002 0.001
H26 -5.764 1.012 1.048 -0.003 0.003 -0.001
H27 -6.524 -1.400 0.333 -0.013 -0.007 -0.001

CC(=O)[SiH2]OCc1ccc(Cl)cc1:

Energy above the relaxed shape: 10.862 eV

atom x y z Fx Fy Fz
C1 0.151 2.088 -0.672 3.896 2.282 -4.859
C2 -1.080 1.586 -1.511 1.052 2.498 15.795
O3 -1.006 1.258 -2.538 1.001 -3.702 -15.754
Si4 -2.334 0.813 -0.376 -3.228 7.004 -1.584
O5 -1.993 0.678 1.101 2.067 -3.533 5.310
C6 -1.399 -0.815 1.427 -10.394 0.371 4.106
C7 -0.244 -0.852 0.836 12.715 -1.653 0.556
C8 0.186 -1.536 -0.259 -11.783 -0.190 -3.523
C9 1.241 -1.466 -0.991 9.208 -2.584 -4.114
C10 2.343 -1.282 -0.133 2.357 2.492 -2.453
Cl11 4.100 -1.080 -0.874 -2.421 -0.592 0.963
C12 2.200 -0.680 1.142 5.714 -2.396 -4.447
C13 1.064 -0.606 1.639 -10.605 1.983 3.835
H14 0.154 3.036 -0.120 -0.267 -0.972 0.624
H15 1.052 2.618 -1.739 -2.476 -1.124 2.336
H16 0.950 1.297 -0.552 -1.372 0.684 0.869
H17 -2.977 -0.190 -0.993 -1.487 -2.565 -1.419
H18 -3.362 2.350 -0.028 1.122 -2.308 -0.936
H19 -2.191 -1.563 0.918 1.588 1.640 1.227
H20 -1.501 -0.925 2.626 0.465 0.487 -3.030
H21 -0.878 -1.784 -1.048 2.721 0.167 2.283
H22 1.636 -1.953 -2.199 -2.056 1.625 3.922
H23 3.057 -0.460 1.654 2.003 0.523 1.281
H24 0.908 -0.255 2.690 0.179 -0.136 -0.988

CC(=O)C(=O)CCC(=O)[Si](C)(C)C:

Energy above the relaxed shape: 0.382 eV

atom x y z Fx Fy Fz
C1 2.582 2.163 -2.519 0.590 -1.230 1.627
C2 2.150 2.554 -1.107 1.387 0.743 -0.619
O3 2.894 3.003 -0.243 -0.694 -0.598 -0.804
C4 0.675 2.474 -0.866 -1.036 -0.163 0.659
O5 -0.117 2.516 -1.786 0.282 0.003 0.048
C6 0.241 2.386 0.573 -1.539 1.134 0.776
C7 -0.733 1.214 0.800 -0.123 -0.060 -0.826
C8 -0.097 -0.100 0.291 -0.692 1.038 1.513
O9 0.995 -0.014 -0.219 1.014 -0.301 -0.856
Si10 -0.871 -1.803 0.642 -0.833 0.207 -0.956
C11 -0.827 -2.701 -0.977 0.801 -0.733 -0.384
C12 -2.615 -1.584 1.214 -1.152 -0.539 0.314
C13 0.139 -2.599 1.917 -1.036 -1.633 1.546
H14 3.662 2.264 -2.590 -0.075 0.282 -0.157
H15 2.034 2.707 -3.250 -0.339 0.387 -0.549
H16 2.358 1.083 -2.614 -0.093 0.520 -0.140
H17 -0.300 3.366 0.855 0.810 -1.397 -0.510
H18 1.095 2.301 1.221 0.345 -0.022 0.140
H19 -1.637 1.359 0.185 0.113 0.032 0.180
H20 -1.085 1.128 1.840 0.266 -0.024 -0.282
H21 -1.406 -2.246 -1.770 -0.279 0.291 -0.009
H22 0.215 -2.736 -1.367 -0.544 -0.050 0.341
H23 -1.182 -3.740 -0.885 0.161 0.296 0.047
H24 -3.119 -2.581 1.365 0.582 0.866 -0.001
H25 -3.242 -1.072 0.475 0.211 0.007 0.008
H26 -2.712 -1.012 2.150 0.100 -0.264 -0.215
H27 -0.253 -3.649 2.151 0.444 1.328 -0.407
H28 1.136 -2.707 1.579 1.125 -0.037 -0.130
H29 0.098 -2.059 2.876 0.203 -0.079 -0.356

CS(=O)(=O)/C(O)=C\C(=O)C[C@H]1CO1:

Energy above the relaxed shape: 2.573 eV

atom x y z Fx Fy Fz
C1 1.084 -0.106 2.926 8.607 5.198 1.317
S2 1.334 0.970 1.500 14.181 -7.159 2.694
O3 0.346 1.767 1.325 -12.683 9.287 -2.005
O4 2.686 1.651 1.521 -2.369 -1.991 0.667
C5 1.583 -0.109 0.140 0.460 -1.587 -1.600
O6 2.832 -0.147 -0.270 2.845 2.028 0.811
C7 0.708 -0.861 -0.567 -1.219 1.393 2.271
C8 -0.673 -0.946 -0.117 -0.839 -1.027 0.675
O9 -1.046 -0.852 1.062 0.525 0.290 -1.258
C10 -1.664 -1.300 -1.203 -0.892 2.959 1.018
C11 -1.987 -0.089 -2.077 0.894 0.447 0.907
C12 -1.764 1.281 -1.603 0.187 -2.353 -3.683
O13 -0.861 0.602 -2.626 -1.277 0.305 0.652
H14 1.160 0.633 3.777 -0.604 -0.826 -0.757
H15 2.026 -0.701 3.026 -0.949 0.173 -0.261
H16 0.290 -0.596 2.814 -6.417 -3.823 -0.679
H17 3.396 0.605 0.219 -1.970 -1.873 -0.991
H18 0.932 -1.309 -1.486 0.711 -0.392 -0.983
H19 -1.316 -2.032 -1.819 1.136 -2.171 -1.632
H20 -2.575 -1.610 -0.752 -0.721 -0.376 0.495
H21 -2.824 -0.185 -2.723 -0.470 -0.408 -0.712
H22 -2.296 2.061 -2.042 -0.842 1.123 -0.409
H23 -1.242 1.422 -0.769 1.705 0.786 3.463

C/C(=C\CCO)CCl:

Energy above the relaxed shape: 0.824 eV

atom x y z Fx Fy Fz
C1 1.229 -1.339 -0.201 -1.147 -1.709 1.500
C2 0.825 0.015 -0.623 4.041 -2.179 0.182
C3 -0.374 0.439 -0.601 -4.647 4.326 -1.868
C4 -1.673 -0.184 -0.191 -0.326 1.035 0.334
C5 -2.011 0.282 1.239 -3.232 0.251 -0.464
O6 -1.070 -0.011 2.182 -0.487 -1.462 1.300
C7 1.979 0.828 -1.114 -0.437 0.108 -2.234
Cl8 3.061 1.326 0.148 0.591 0.363 0.947
H9 2.016 -1.364 0.526 0.794 0.391 0.209
H10 1.497 -2.008 -0.984 0.546 -0.098 -1.061
H11 0.456 -1.933 0.320 -0.129 0.659 -0.203
H12 -0.554 1.487 -1.061 0.478 -1.438 0.921
H13 -1.500 -1.223 -0.139 -0.408 -1.393 -0.180
H14 -2.542 0.105 -0.879 1.389 -0.558 0.834
H15 -2.211 1.360 1.240 0.043 0.111 -0.240
H16 -3.011 -0.169 1.596 1.573 0.387 -0.640
H17 -0.292 0.415 1.919 1.925 0.864 -0.383
H18 2.637 0.297 -1.873 -1.071 0.407 0.896
H19 1.543 1.713 -1.597 0.505 -0.066 0.149